Reaction enthalpies from bond strengths (computed, gas phase, 298.15 K, bond dissociation enthalpies in kJ/mol, ±2 kJ/mol)

CC(C)C1CC(S(C)(=O)=O)OC1=O + CCl -> CC1CC(S(C)(=O)=O)OC1=O + CC(C)Cl; broken C-C in CC(C)C1CC(S(C)(=O)=O)OC1=O 351.4, C-Cl in CCl 349.7; formed C-C in CC1CC(S(C)(=O)=O)OC1=O 359.4, C-Cl in CC(C)Cl 356.8; ΔH 701.1 - 716.2 = -15.1 kJ/mol

CN(C)C(C)(C)CS + Br -> CN(C)C(C)(C)Br + CS; broken C-C in CN(C)C(C)(C)CS 314.2, Br-H in Br 364.7; formed C-Br in CN(C)C(C)(C)Br 297.0, C-H in CS 396.7; ΔH 678.9 - 693.7 = -14.8 kJ/mol